Distorted molecules, calculated positions (Å) and forces (kJ/mol/Å, ±0.9). Atoms in the order of the SMILES, hydrogens last

N[C@@](O)(CCl)CCc1ccccc1

Energy above the relaxed shape: 451.4 kJ/mol

atom x y z Fx Fy Fz
N1 2.658 -0.295 0.180 60.0 352.2 -173.5
C2 1.573 -0.209 1.074 456.7 -647.6 264.4
O3 2.228 -0.523 2.484 -25.3 228.2 -32.8
C4 0.886 1.018 1.138 -143.5 254.3 345.6
Cl5 2.048 2.354 1.582 -0.4 7.2 -25.8
C6 0.822 -1.539 1.050 -621.6 301.1 -256.7
C7 0.035 -1.726 -0.497 424.9 679.2 166.5
C8 -0.922 -0.426 -0.747 436.9 -201.6 -551.8
C9 -2.140 -0.283 -0.251 239.4 -721.3 665.9
C10 -2.957 0.657 -0.395 -355.0 726.9 -538.1
C11 -2.712 1.474 -1.562 297.7 -249.8 19.4
C12 -1.591 1.252 -2.420 119.1 -88.6 292.2
C13 -0.598 0.328 -1.976 -450.9 -41.7 386.4
H14 3.246 -1.111 0.098 -43.0 14.1 63.6
H15 3.196 0.630 0.182 -70.2 -212.4 -12.0
H16 2.710 0.323 2.691 -54.5 -124.2 -10.5
H17 0.196 1.039 2.075 77.1 -24.9 -207.3
H18 0.466 1.314 0.233 -96.0 49.2 -117.4
H19 1.303 -2.414 1.278 179.2 -156.2 54.2
H20 -0.086 -1.423 1.771 156.5 -33.7 -94.6
H21 -0.401 -2.600 -0.428 -249.1 -407.0 -11.9
H22 0.951 -1.702 -1.220 -194.0 -12.5 94.2
H23 -2.281 -1.004 0.623 -31.6 73.5 -92.2
H24 -3.850 0.952 0.048 -119.4 -43.2 141.1
H25 -3.255 2.278 -1.828 -218.9 238.9 -43.6
H26 -1.219 1.977 -3.089 -51.4 62.6 -127.4
H27 0.233 -0.038 -2.404 277.4 -22.7 -198.3

Bond to hydrogen, length, relaxed length, force on H away from its neighbour:
N1–H14 1.009 1.012 -41.6
N1–H15 1.070 1.012 -218.9
O3–H16 0.995 0.964 -134.1
C4–H17 1.164 1.085 -213.1
C4–H18 1.041 1.083 154.8
C6–H19 1.024 1.092 229.7
C6–H20 1.165 1.091 -183.8
C7–H21 0.979 1.092 473.4
C7–H22 1.167 1.088 -210.9
C9–H23 1.142 1.084 -113.1
C10–H24 1.040 1.082 150.4
C11–H25 1.006 1.081 320.6
C12–H26 1.054 1.081 105.8
C13–H27 1.004 1.082 322.5

OC[C@H]1C=C[C@H](C2CCC2)C=C1

Energy above the relaxed shape: 64.3 kJ/mol

atom x y z Fx Fy Fz
O1 -2.252 -4.026 0.544 -292.9 -106.2 79.8
C2 -1.005 -3.600 0.322 187.3 209.8 -181.5
C3 -0.679 -2.219 0.938 -190.1 -25.6 160.0
C4 0.730 -1.870 0.760 38.4 109.2 -86.5
C5 1.154 -0.803 0.069 -114.8 61.1 -13.3
C6 0.241 0.278 -0.503 -135.5 -130.8 58.4
C7 0.594 1.649 0.041 -133.6 -3.3 -47.1
C8 -0.155 2.857 -0.632 169.5 -27.6 -102.0
C9 1.183 3.670 -0.464 6.5 -174.5 -11.0
C10 1.896 2.269 -0.377 112.5 82.0 -6.6
C11 -1.253 -0.053 -0.238 186.7 -319.0 210.5
C12 -1.660 -1.171 0.479 251.6 207.0 -192.6
H13 -2.920 -3.519 0.065 53.9 -8.7 11.9
H14 -0.309 -4.302 0.714 44.8 -73.8 33.6
H15 -0.824 -3.499 -0.767 23.1 -13.2 26.7
H16 -0.933 -2.361 2.030 52.0 3.4 -65.8
H17 1.464 -2.528 1.148 53.2 -65.1 38.5
H18 2.186 -0.580 -0.076 71.2 -18.8 9.2
H19 0.318 0.287 -1.591 38.6 18.6 -16.4
H20 0.459 1.672 1.128 -0.2 1.4 -12.6
H21 -0.364 2.660 -1.728 28.1 11.5 118.0
H22 -1.012 3.251 -0.176 -122.6 42.5 64.0
H23 1.284 4.199 0.471 -26.7 7.3 30.0
H24 1.518 4.291 -1.255 5.4 62.5 -71.9
H25 2.759 2.197 0.290 -16.2 -4.6 3.8
H26 2.227 1.896 -1.357 -25.5 22.9 11.3
H27 -1.958 0.605 -0.586 -152.4 156.9 -71.2
H28 -2.684 -1.298 0.679 -112.2 -25.1 22.7

Bond to hydrogen, length, relaxed length, force on H away from its neighbour:
O1–H13 0.966 0.958 -47.8
C2–H14 1.063 1.089 90.4
C2–H15 1.109 1.093 -23.7
C3–H16 1.130 1.096 -75.7
C4–H17 1.059 1.084 91.4
C5–H18 1.066 1.084 63.8
C6–H19 1.091 1.099 19.2
C7–H20 1.096 1.092 -12.4
C8–H21 1.133 1.091 -121.3
C8–H22 1.048 1.087 144.1
C9–H23 1.079 1.089 27.1
C9–H24 1.060 1.086 92.0
C10–H25 1.093 1.088 -10.2
C10–H26 1.100 1.092 -25.5
C11–H27 1.025 1.084 229.7
C12–H28 1.051 1.083 116.7

C=C/C=C/C[SiH3]

Energy above the relaxed shape: 16.0 kJ/mol

atom x y z Fx Fy Fz
C1 1.791 -2.301 -1.623 162.8 158.7 -92.5
C2 0.891 -1.905 -0.715 10.1 13.4 -4.3
C3 0.798 -0.548 -0.207 -5.3 0.4 3.4
C4 -0.119 -0.155 0.689 2.4 0.8 -2.2
C5 -0.278 1.242 1.193 -0.5 -2.1 0.5
Si6 -1.813 2.050 0.473 -1.4 0.9 1.0
H7 2.583 -1.536 -2.074 -178.2 -171.5 101.8
H8 1.823 -3.319 -1.978 7.3 2.8 -4.7
H9 0.177 -2.621 -0.322 0.6 -2.7 -1.7
H10 1.517 0.171 -0.588 0.3 -0.4 -0.7
H11 -0.832 -0.888 1.053 -0.3 -1.2 0.8
H12 -0.370 1.251 2.282 0.0 0.4 -0.4
H13 0.592 1.846 0.933 2.1 0.9 -0.4
H14 -2.021 3.388 1.065 0.2 -0.3 -0.3
H15 -2.994 1.212 0.767 -0.5 -0.1 -0.6
H16 -1.674 2.184 -0.989 0.5 -0.2 0.2

Bond to hydrogen, length, relaxed length, force on H away from its neighbour:
C1–H7 1.190 1.082 -267.5
C1–H8 1.079 1.079 -0.9
C2–H9 1.085 1.085 0.8
C3–H10 1.086 1.086 0.2
C4–H11 1.085 1.085 1.3
C5–H12 1.093 1.093 -0.4
C5–H13 1.091 1.091 2.3
Si6–H14 1.478 1.478 -0.4
Si6–H15 1.478 1.478 0.3
Si6–H16 1.475 1.475 -0.2

O=Cc1ccc(C(F)F)o1

Energy above the relaxed shape: 361.6 kJ/mol

atom x y z Fx Fy Fz
O1 -0.121 -3.574 0.644 2.9 6.9 -15.4
C2 0.036 -2.676 -0.152 -11.6 -18.5 54.4
C3 -0.056 -1.267 0.215 184.2 -455.6 -848.2
C4 -0.254 -0.484 1.109 -397.3 -751.4 1917.3
C5 -0.264 0.765 1.107 43.7 829.0 -248.4
C6 0.019 0.860 -0.218 42.9 130.2 -201.1
C7 0.211 2.025 -1.123 1.8 -9.6 -25.4
F8 -0.127 3.152 -0.458 0.0 -2.7 4.3
F9 1.514 2.133 -1.486 2.1 3.2 1.5
O10 0.145 -0.359 -0.785 65.4 126.0 -321.4
H11 0.259 -2.866 -1.214 -0.3 11.6 3.4
H12 -0.505 -1.112 2.333 69.2 167.6 -340.3
H13 -0.419 1.588 1.781 -3.1 -39.9 18.3
H14 -0.382 1.959 -2.035 0.2 3.2 0.8

Bond to hydrogen, length, relaxed length, force on H away from its neighbour:
C2–H11 1.102 1.102 -5.3
C4–H12 1.398 1.075 -385.5
C5–H13 1.075 1.075 -18.6
C7–H14 1.090 1.090 -1.0

C#CCC(OC)(OC)c1cccs1

Energy above the relaxed shape: 158.9 kJ/mol

atom x y z Fx Fy Fz
C1 3.223 1.025 -0.568 631.4 -63.2 -363.2
C2 2.229 1.146 -0.038 -768.3 83.8 426.3
C3 0.993 1.308 0.718 -70.9 -266.4 135.4
C4 -0.220 0.472 0.144 12.6 197.7 -189.5
O5 -0.392 0.903 -1.268 -22.1 -290.0 165.0
C6 -0.529 2.248 -1.472 -507.8 -95.2 -123.3
O7 -1.382 0.810 0.932 540.5 129.6 73.1
C8 -2.501 0.317 0.466 -341.4 -222.1 -38.3
C9 0.021 -1.000 0.043 28.8 98.2 58.0
C10 0.094 -1.801 1.127 -82.9 -67.2 340.2
C11 0.418 -3.167 0.880 25.1 139.0 -369.8
C12 0.674 -3.291 -0.529 -66.1 41.0 246.2
S13 0.480 -1.804 -1.360 6.5 -71.3 -53.5
H14 4.075 1.000 -1.144 118.4 -18.6 -61.2
H15 0.707 2.326 0.806 -26.3 80.0 15.1
H16 1.118 0.846 1.750 6.6 87.2 -97.9
H17 -1.291 2.656 -0.788 55.9 35.6 -12.7
H18 -0.917 2.360 -2.513 7.7 -6.3 70.5
H19 0.359 2.651 -1.478 440.3 279.1 49.5
H20 -3.251 0.495 1.212 -62.1 50.6 19.8
H21 -2.513 -0.772 0.406 26.9 -26.6 -38.4
H22 -2.783 0.725 -0.475 -41.5 32.3 -86.6
H23 -0.183 -1.436 2.187 49.6 -47.2 -186.7
H24 0.384 -3.992 1.538 10.5 -46.2 63.6
H25 0.815 -4.210 -1.044 28.5 -33.7 -41.7

Bond to hydrogen, length, relaxed length, force on H away from its neighbour:
C1–H14 1.029 1.062 132.8
C3–H15 1.061 1.090 85.1
C3–H16 1.138 1.090 -123.5
C6–H17 1.102 1.091 -33.3
C6–H18 1.117 1.086 -69.0
C6–H19 0.975 1.091 516.0
C8–H20 1.073 1.085 65.6
C8–H21 1.091 1.091 28.4
C8–H22 1.064 1.089 100.0
C10–H23 1.155 1.080 -198.2
C11–H24 1.056 1.079 75.4
C12–H25 1.063 1.078 53.1

CC(C)(C)N1CC1

Energy above the relaxed shape: 639.7 kJ/mol

atom x y z Fx Fy Fz
C1 0.928 0.975 -1.361 -762.1 536.3 -89.1
C2 0.237 0.590 -0.121 252.0 -671.7 343.6
C3 1.342 0.672 1.171 436.2 -298.6 -1438.0
C4 -1.128 1.045 0.470 647.6 209.3 108.1
N5 0.171 -1.041 -0.361 -38.1 -38.0 108.1
C6 -0.655 -1.977 0.598 -138.0 513.4 -195.5
C7 -1.010 -1.737 -0.900 -172.2 415.8 304.7
H8 1.742 0.724 -1.843 446.8 -224.6 -67.3
H9 0.990 2.124 -1.147 5.1 -129.5 -125.2
H10 0.130 0.788 -2.299 148.1 90.3 216.6
H11 2.466 0.219 0.827 -311.7 123.4 70.5
H12 1.426 1.564 1.369 109.3 898.2 204.1
H13 1.066 0.194 1.857 -415.0 -695.5 959.7
H14 -1.745 0.964 -0.290 -378.2 -35.3 -281.0
H15 -1.204 0.467 1.395 -57.7 86.3 -31.6
H16 -0.712 2.091 0.536 -174.5 -31.0 89.2
H17 -1.376 -1.137 1.179 186.5 -354.0 -62.4
H18 -0.074 -2.805 0.956 -33.4 -9.8 42.8
H19 -2.015 -0.994 -1.021 247.0 -239.7 0.3
H20 -0.753 -2.394 -1.646 2.4 -145.2 -157.7

Bond to hydrogen, length, relaxed length, force on H away from its neighbour:
C1–H8 0.979 1.089 462.3
C1–H9 1.170 1.090 -149.8
C1–H10 1.246 1.090 -271.5
C3–H11 1.260 1.089 -341.7
C3–H12 0.918 1.091 927.2
C3–H13 0.880 1.091 1255.4
C4–H14 0.982 1.089 457.9
C4–H15 1.093 1.090 -68.3
C4–H16 1.128 1.090 -87.9
C6–H17 1.250 1.083 -374.4
C6–H18 1.073 1.080 3.8
C7–H19 1.256 1.082 -339.6
C7–H20 1.027 1.080 208.1